**Computed conformers (gas phase, atoms numbered as in the SMILES, hydrogens last, machine-learned potential, ±0.4 kJ/mol)**

NCC(=O)CCCl:

{"conformer": "1", "shape": "H8-N1-C2-C3 56°; N1-C2-C3-O4 0°; C2-C3-C5-C6 -128°; C3-C5-C6-Cl7 67°", "relative_energy_kj_per_mol": 0.00}
{"conformer": "2", "shape": "H8-N1-C2-C3 57°; N1-C2-C3-O4 0°; C2-C3-C5-C6 180°; C3-C5-C6-Cl7 -180°", "relative_energy_kj_per_mol": 0.17}
{"conformer": "3", "shape": "H8-N1-C2-C3 -150°; N1-C2-C3-O4 18°; C2-C3-C5-C6 -170°; C3-C5-C6-Cl7 -180°", "relative_energy_kj_per_mol": 2.97}
{"conformer": "4", "shape": "H8-N1-C2-C3 53°; N1-C2-C3-O4 3°; C2-C3-C5-C6 -42°; C3-C5-C6-Cl7 -59°", "relative_energy_kj_per_mol": 6.08}

15
NCC(=O)CCCl conformer 1, 0.00 kJ/mol
N -0.60 -0.21 2.62
C 0.13 0.31 1.49
C 0.03 -0.49 0.20
O -0.62 -1.50 0.12
C 0.80 0.05 -1.00
C -0.11 0.15 -2.20
Cl -1.35 1.42 -1.94
H -0.30 -1.16 2.80
H -1.58 -0.28 2.38
H -0.22 1.32 1.26
H 1.19 0.41 1.74
H 1.25 1.01 -0.78
H 1.59 -0.67 -1.22
H 0.44 0.43 -3.10
H -0.64 -0.78 -2.37

15
NCC(=O)CCCl conformer 2, 0.17 kJ/mol
N -2.65 -0.89 0.03
C -1.46 -0.40 -0.63
C -0.27 -0.13 0.27
O -0.32 -0.30 1.47
C 0.98 0.38 -0.41
C 2.10 0.63 0.57
Cl 3.55 1.23 -0.28
H -2.93 -0.22 0.74
H -2.44 -1.74 0.54
H -1.14 -1.13 -1.39
H -1.69 0.51 -1.18
H 1.29 -0.35 -1.17
H 0.74 1.30 -0.96
H 1.83 1.38 1.30
H 2.38 -0.28 1.09

15
NCC(=O)CCCl conformer 3, 2.97 kJ/mol
N -2.17 -0.01 1.63
C -0.76 -0.24 1.39
C -0.38 0.15 -0.02
O -1.09 0.86 -0.69
C 0.94 -0.38 -0.53
C 1.33 0.26 -1.84
Cl 2.89 -0.40 -2.41
H -2.35 0.20 2.59
H -2.47 0.77 1.06
H -0.49 -1.29 1.55
H -0.09 0.35 2.04
H 0.85 -1.46 -0.65
H 1.71 -0.22 0.23
H 1.46 1.34 -1.74
H 0.60 0.07 -2.61

15
NCC(=O)CCCl conformer 4, 6.08 kJ/mol
N -0.06 2.57 0.07
C -0.36 1.17 0.22
C 0.42 0.23 -0.69
O 1.27 0.65 -1.44
C 0.05 -1.24 -0.68
C -0.21 -1.82 0.70
Cl 1.22 -1.64 1.75
H -0.14 2.84 -0.90
H 0.92 2.73 0.30
H -1.43 1.00 0.03
H -0.18 0.86 1.25
H 0.84 -1.79 -1.18
H -0.87 -1.35 -1.27
H -0.42 -2.88 0.64
H -1.04 -1.33 1.21

COc1ncnc2c(O)c([C@H](C)N3C[C@H]4CCCC[C@@H]4C3)cnc12:

{"conformer": "1", "shape": "C1-O2-C3-N4 0°; C7-C8-O9-H29 1°; C8-C10-C11-C12 -89°; C10-C11-N13-C14 175°; C14 on C15 equatorial; C21 on C20 equatorial; hydrogen bond O9-H···N6 2.11 Å", "relative_energy_kj_per_mol": 0.00}
{"conformer": "2", "shape": "C1-O2-C3-N4 0°; C7-C8-O9-H29 0°; C8-C10-C11-C12 -146°; C10-C11-N13-C14 69°; C14 on C15 equatorial; C21 on C20 equatorial; hydrogen bond O9-H···N6 2.11 Å", "relative_energy_kj_per_mol": 14.53}
{"conformer": "3", "shape": "C1-O2-C3-N4 0°; C7-C8-O9-H29 0°; C8-C10-C11-C12 -146°; C10-C11-N13-C14 66°; C14 on C15 equatorial; C21 on C20 equatorial; hydrogen bond O9-H···N6 2.11 Å", "relative_energy_kj_per_mol": 14.60}
{"conformer": "4", "shape": "C1-O2-C3-N4 -1°; C7-C8-O9-H29 0°; C8-C10-C11-C12 60°; C10-C11-N13-C14 -59°; hydrogen bond O9-H···N6 2.07 Å", "relative_energy_kj_per_mol": 32.28}

COc1ncnc2c(O)c([C@H](C)N3C[C@@H]4CCCC[C@@H]4C3)cnc12:

{"conformer": "1", "shape": "C1-O2-C3-N4 1°; C7-C8-O9-H29 1°; C8-C10-C11-C12 -89°; C10-C11-N13-C14 -61°; C14 on C15 equatorial; C21 on C20 axial; hydrogen bond O9-H···N6 2.11 Å", "relative_energy_kj_per_mol": 0.00}
{"conformer": "2", "shape": "C1-O2-C3-N4 -1°; C7-C8-O9-H29 1°; C8-C10-C11-C12 -92°; C10-C11-N13-C14 178°; hydrogen bond O9-H···N6 2.11 Å", "relative_energy_kj_per_mol": 5.17}
{"conformer": "3", "shape": "C1-O2-C3-N4 0°; C7-C8-O9-H29 1°; C8-C10-C11-C12 -96°; C10-C11-N13-C14 -65°; hydrogen bond O9-H···N6 2.11 Å", "relative_energy_kj_per_mol": 6.48}
{"conformer": "4", "shape": "C1-O2-C3-N4 0°; C7-C8-O9-H29 -169°; C8-C10-C11-C12 82°; C10-C11-N13-C14 -65°; hydrogen bond O9-H···N13 1.78 Å", "relative_energy_kj_per_mol": 7.45}
{"conformer": "5", "shape": "C1-O2-C3-N4 0°; C7-C8-O9-H29 0°; C8-C10-C11-C12 -61°; C10-C11-N13-C14 -145°; C14 on C15 equatorial; C21 on C20 axial; hydrogen bond O9-H···N6 2.08 Å", "relative_energy_kj_per_mol": 14.25}

CP(C)[C@H]1CCC[C@H](C(C)(C)C)C1:

{"conformer": "1", "shape": "C1-P2-C4-C5 170°; C7-C8-C9-C10 57°; P2 on C4 axial; C9 on C8 equatorial", "relative_energy_kj_per_mol": 0.00}
{"conformer": "2", "shape": "C1-P2-C4-C5 70°; C7-C8-C9-C10 58°; P2 on C4 axial; C9 on C8 equatorial", "relative_energy_kj_per_mol": 12.00}
{"conformer": "3", "shape": "C1-P2-C4-C5 -99°; C7-C8-C9-C10 -62°; P2 on C4 axial; C9 on C8 equatorial", "relative_energy_kj_per_mol": 12.84}
{"conformer": "4", "shape": "C1-P2-C4-C5 168°; C7-C8-C9-C10 -47°; P2 on C4 equatorial; C9 on C8 axial", "relative_energy_kj_per_mol": 14.15}
{"conformer": "5", "shape": "C1-P2-C4-C5 74°; C7-C8-C9-C10 67°", "relative_energy_kj_per_mol": 15.02}

CP(C)[C@H]1CCC[C@@H](C(C)(C)C)C1:

{"conformer": "1", "shape": "C1-P2-C4-C5 69°; C7-C8-C9-C10 63°; P2 on C4 equatorial; C9 on C8 equatorial", "relative_energy_kj_per_mol": 0.00}
{"conformer": "2", "shape": "C1-P2-C4-C5 177°; C7-C8-C9-C10 -176°; P2 on C4 equatorial; C9 on C8 equatorial", "relative_energy_kj_per_mol": 4.06}
{"conformer": "3", "shape": "C1-P2-C4-C5 -47°; C7-C8-C9-C10 -58°; P2 on C4 equatorial; C9 on C8 equatorial", "relative_energy_kj_per_mol": 4.11}
{"conformer": "4", "shape": "C1-P2-C4-C5 177°; C7-C8-C9-C10 -50°", "relative_energy_kj_per_mol": 19.54}
{"conformer": "5", "shape": "C1-P2-C4-C5 58°; C7-C8-C9-C10 72°", "relative_energy_kj_per_mol": 24.54}

C=C(O)Cc1cccs1:

{"conformer": "1", "shape": "C1-C2-O3-H12 0°; C1-C2-C4-C5 -4°; C2-C4-C5-C6 93°", "relative_energy_kj_per_mol": 0.00}
{"conformer": "2", "shape": "C1-C2-O3-H12 3°; C1-C2-C4-C5 -114°; C2-C4-C5-C6 -121°", "relative_energy_kj_per_mol": 1.90}
{"conformer": "3", "shape": "C1-C2-O3-H12 -163°; C1-C2-C4-C5 128°; C2-C4-C5-C6 -76°", "relative_energy_kj_per_mol": 3.82}
{"conformer": "4", "shape": "C1-C2-O3-H12 178°; C1-C2-C4-C5 -4°; C2-C4-C5-C6 94°", "relative_energy_kj_per_mol": 8.70}

17
C=C(O)Cc1cccs1 conformer 1, 0.00 kJ/mol
C 0.79 1.55 1.27
C -0.30 1.81 0.54
O -0.97 3.00 0.58
C -0.98 0.88 -0.41
C -0.30 -0.43 -0.60
C -0.53 -1.60 0.07
C 0.33 -2.66 -0.35
C 1.19 -2.27 -1.33
S 0.97 -0.63 -1.74
H 1.21 2.29 1.94
H 1.27 0.59 1.19
H -0.53 3.59 1.20
H -2.00 0.71 -0.05
H -1.09 1.40 -1.37
H -1.29 -1.70 0.83
H 0.30 -3.66 0.06
H 1.94 -2.86 -1.82

17
C=C(O)Cc1cccs1 conformer 2, 1.90 kJ/mol
C 0.72 -2.77 0.34
C -0.20 -1.81 0.27
O -1.13 -1.56 1.24
C -0.33 -0.84 -0.86
C -0.02 0.57 -0.47
C -0.83 1.66 -0.54
C -0.21 2.86 -0.08
C 1.07 2.64 0.34
S 1.52 1.00 0.18
H 0.78 -3.44 1.19
H 1.43 -2.90 -0.46
H -0.99 -2.16 1.97
H 0.33 -1.17 -1.67
H -1.36 -0.87 -1.23
H -1.85 1.61 -0.91
H -0.69 3.82 -0.06
H 1.77 3.36 0.73

17
C=C(O)Cc1cccs1 conformer 3, 3.82 kJ/mol
C -1.97 -1.93 -1.04
C -1.60 -0.74 -0.59
O -1.84 0.38 -1.34
C -0.96 -0.50 0.75
C 0.31 0.29 0.65
C 1.54 -0.12 0.23
C 2.49 0.93 0.18
C 1.97 2.13 0.56
S 0.31 1.98 0.98
H -2.44 -2.04 -2.01
H -1.82 -2.81 -0.43
H -1.29 1.10 -1.02
H -1.67 0.03 1.39
H -0.76 -1.46 1.22
H 1.75 -1.14 -0.04
H 3.52 0.80 -0.11
H 2.46 3.09 0.62

17
C=C(O)Cc1cccs1 conformer 4, 8.70 kJ/mol
C 0.31 -1.69 -1.42
C 0.71 -1.82 -0.16
O 1.26 -3.00 0.26
C 0.59 -0.77 0.91
C 0.05 0.54 0.46
C -1.24 0.98 0.49
C -1.41 2.28 -0.05
C -0.23 2.81 -0.48
S 1.08 1.74 -0.24
H 0.43 -2.51 -2.12
H -0.13 -0.77 -1.76
H 1.52 -2.92 1.18
H -0.06 -1.16 1.70
H 1.58 -0.64 1.37
H -2.05 0.38 0.89
H -2.35 2.80 -0.11
H -0.06 3.78 -0.93